# Enthalpies of isomers, calculated (gas phase, 298.15 K)

## C9H14O2 (±0.02 eV)

| isomer | ΔH relative to the lowest isomer listed (eV) |
| --- | --- |
| C=C(C)COCOCC#CC | 0.000 |
| C#CCOCOCC1CCC1 | 0.480 |

## C4H4FNO (±0.014 eV)

| isomer | ΔH relative to the lowest isomer listed (eV) |
| --- | --- |
| Oc1ccc(F)[nH]1 | 0.000 |
| N#C[C@H](C=O)CF | 0.213 |
| C#C/C(CF)=N\O | 2.891 |

## C8H12O3 (±0.009 eV)

| isomer | ΔH relative to the lowest isomer listed (eV) |
| --- | --- |
| C=CC/C=C/[C@H](O)C(=O)OC | 0.000 |
| C=CC/C=C\[C@H](O)C(=O)OC | 0.063 |

## C9H11BrO (±0.009 eV)

| isomer | ΔH relative to the lowest isomer listed (eV) |
| --- | --- |
| CC(=O)C/C=C/C=C/C=C\Br | 0.000 |
| CC(=O)C/C=C/C=C/C=C/Br | 0.027 |
| CC(=O)C/C=C/C=C\C=C/Br | 0.074 |
| CC(=O)C/C=C/C=C\C=C\Br | 0.087 |